Reaction energies, computed (isolated molecules, 298.15 K, ±3 kJ/mol)

{"reaction": "CN(C)c1cccc(C=CCCO)c1 + Br = CN(C)c1cccc(CC(Br)CCO)c1", "type": "addition of hydrogen bromide to the C=C bond", "delta_h_kj_per_mol": -62.2}
{"reaction": "CN(C)c1cccc(C=CCCO)c1 + Cl = CN(C)c1cccc(CC(Cl)CCO)c1", "type": "addition of hydrogen chloride to the C=C bond", "delta_h_kj_per_mol": -56.1}
{"reaction": "CN(C)c1cccc(C=CCCl)c1 + [H][H] = CN(C)c1cccc(CCCCl)c1", "type": "hydrogenation of the C=C bond", "delta_h_kj_per_mol": -118.4}
{"reaction": "CN(C)c1cccc(C=CCCl)c1 + C = C=Cc1cccc(N(C)C)c1 + CCCl", "type": "exchange of groups with methane", "delta_h_kj_per_mol": 17.9}
{"reaction": "CN(C)c1cccc(C=CCN)c1 + Br = CN(C)c1cccc(C(Br)CCN)c1", "type": "addition of hydrogen bromide to the C=C bond", "delta_h_kj_per_mol": -64.2}
{"reaction": "CN(C)c1cccc(C=CCN)c1 + O = CN(C)c1cccc(CC(O)CN)c1", "type": "addition of water to the C=C bond", "delta_h_kj_per_mol": -47.3}